**Enthalpies of isomers, calculated (gas phase, 298.15 K)**

C11H11NO3 (±1 kJ/mol)

isomer,ΔH relative to the lowest isomer listed (kJ/mol)
CC(=O)O[C@@H](C=O)/C=C\c1ccncc1,5.7
CC(=O)O[C@@H](C=O)/C=C/c1ccncc1,0.0

C9H21NO2SSi (±3 kJ/mol)

isomer,ΔH relative to the lowest isomer listed (kJ/mol)
C[Si](C)(CS(C)(=O)=O)[C@@H]1CCCCN1,0.0
C[Si](C)(C)[C@@H]1CCCN[C@H]1S(C)(=O)=O,0.2

C11H20O2S (±1 kJ/mol)

isomer,ΔH relative to the lowest isomer listed (kJ/mol)
C1CC[C@@H]2CCOCOC[C@H]2CSC1,0.0
C1CC[C@@H]2CCOCOC[C@@H]2CSC1,3.4

C9H15NO2 (±0.9 kJ/mol)

isomer,ΔH relative to the lowest isomer listed (kJ/mol)
CC/C=N/OC(=O)CC1CCC1,0.0
CC/C=N\OC(=O)CC1CCC1,3.1

C8H16N2O3S (±1 kJ/mol)

isomer,ΔH relative to the lowest isomer listed (kJ/mol)
NS(=O)(=O)[C@@H]1CN[C@H]2COCC[C@@H]2C1,0.0
NS(=O)(=O)[C@@H]1CN[C@H]2COCC[C@H]2C1,7.8
NS(=O)(=O)[C@@H]1CN[C@@H]2COCC[C@@H]2C1,13.6
NS(=O)(=O)[C@@H]1CN[C@@H]2COCC[C@H]2C1,0.1

C11H17NS (±2 kJ/mol)

isomer,ΔH relative to the lowest isomer listed (kJ/mol)
CSc1cccc(CCN(C)C)c1,92.9
CC(C)(C)c1cccc(NCS)c1,31.5
CN(C)CSCCc1ccccc1,88.5
C[C@@H]1C[C@@H](C#N)C[C@@H]2CCSC[C@H]21,0.0
CSc1cncc(CC(C)(C)C)c1,32.5
CNc1ccc(C(C)(C)SC)cc1,44.2
CC(C)c1cc(S)cc(N(C)C)c1,64.6
CSc1nccc(C)c1C(C)(C)C,73.6
N#C[C@@H]1CC[C@H]2CCSC[C@@H]2CC1,36.1
CC(C)/C=C/N(C)Cc1cccs1,135.9
C#C[C@@H]1CC[C@@H]2CNCC[C@@]21SC,213.6
CC(C)(C)CNc1cccc(S)c1,29.1